**Calculated vibrations (isolated molecules, harmonic)**

**CC(=O)Nc1cnc(O[C@H](C)Cl)nc1, C8H10ClN3O2**

Harmonic vibrations (cm^-1): 23, 37, 43, 60, 78, 104, 158, 190, 248, 260, 320, 338, 367, 415, 422, 437, 492, 511, 540, 577, 618, 656, 678, 688, 806, 828, 879, 949, 967, 978, 988, 1017, 1049, 1058, 1062, 1140, 1159, 1210, 1264, 1293, 1309, 1316, 1356, 1382, 1403, 1417, 1425, 1477, 1480, 1491, 1498, 1499, 1557, 1621, 1650, 1765, 3056, 3058, 3131, 3137, 3143, 3147, 3162, 3167, 3252, 3634
Zero-point energy: 481.1 kJ/mol
Entropy at 298.15 K (vibrations below 60 cm^-1 counted as 60): 500.3 J/(mol K)
Rotational constants (GHz): 1.707, 0.252, 0.234

**CC(=O)Nc1cnc([P@](C)CN(C)C)cc1NCc1nnc[nH]1, C14H22N7OP**

Harmonic vibrations (cm^-1): 16, 36, 42, 50, 53, 68, 82, 83, 98, 114, 124, 137, 155, 165, 172, 187, 200, 234, 256, 263, 290, 294, 300, 318, 342, 381, 391, 414, 435, 442, 467, 481, 503, 520, 536, 597, 634, 640, 646, 652, 679, 691, 723, 730, 755, 771, 784, 821, 832, 849, 849, 878, 904, 920, 938, 940, 972, 980, 1016, 1030, 1031, 1035, 1063, 1070, 1083, 1099, 1122, 1141, 1150, 1156, 1186, 1219, 1237, 1260, 1276, 1278, 1296, 1306, 1315, 1323, 1325, 1356, 1358, 1397, 1410, 1417, 1442, 1450, 1454, 1462, 1469, 1474, 1479, 1490, 1491, 1500, 1503, 1507, 1510, 1516, 1524, 1536, 1551, 1590, 1624, 1636, 1720, 2931, 2954, 3013, 3039, 3062, 3064, 3076, 3076, 3089, 3114, 3121, 3126, 3132, 3134, 3145, 3147, 3152, 3189, 3278, 3478, 3625, 3630
Zero-point energy: 970.7 kJ/mol
Entropy at 298.15 K (vibrations below 60 cm^-1 counted as 60): 685.2 J/(mol K)
Rotational constants (GHz): 0.365, 0.176, 0.135

**CC(=O)Nc1cnc2c([C@](O)(S)c3nnon3)cccc2c1, C13H11N5O3S**

Harmonic vibrations (cm^-1): 22, 27, 38, 50, 62, 64, 104, 121, 145, 152, 180, 210, 227, 256, 294, 300, 322, 330, 357, 360, 409, 440, 466, 498, 508, 516, 525, 549, 595, 622, 635, 657, 661, 668, 685, 698, 763, 770, 780, 783, 822, 867, 898, 919, 928, 940, 953, 963, 968, 994, 996, 1034, 1044, 1056, 1058, 1083, 1098, 1129, 1181, 1198, 1232, 1266, 1270, 1290, 1314, 1374, 1401, 1408, 1411, 1423, 1452, 1467, 1478, 1497, 1511, 1524, 1574, 1578, 1633, 1654, 1663, 1768, 2708, 3055, 3130, 3136, 3169, 3186, 3198, 3210, 3243, 3553, 3634
Zero-point energy: 618.4 kJ/mol
Entropy at 298.15 K (vibrations below 60 cm^-1 counted as 60): 601.4 J/(mol K)
Rotational constants (GHz): 0.506, 0.149, 0.130

**CC(=O)Nc1cnc2c(c1)CC[C@H]1OC[C@@H](O)C[C@@H]1C2, C15H20N2O3**

Harmonic vibrations (cm^-1): 22, 31, 42, 68, 72, 106, 128, 148, 169, 230, 237, 265, 277, 302, 341, 344, 374, 378, 388, 406, 437, 456, 485, 499, 522, 524, 541, 550, 587, 609, 641, 668, 735, 760, 798, 806, 819, 855, 892, 906, 909, 917, 950, 967, 974, 985, 994, 1017, 1035, 1058, 1058, 1067, 1097, 1107, 1126, 1132, 1144, 1172, 1187, 1203, 1215, 1245, 1252, 1260, 1266, 1283, 1290, 1306, 1320, 1330, 1346, 1347, 1360, 1369, 1374, 1386, 1398, 1404, 1408, 1417, 1434, 1442, 1474, 1478, 1483, 1495, 1496, 1498, 1499, 1513, 1560, 1630, 1645, 1761, 2932, 2998, 3008, 3013, 3022, 3028, 3042, 3054, 3075, 3090, 3090, 3094, 3099, 3115, 3129, 3136, 3168, 3238, 3635, 3802
Zero-point energy: 892.8 kJ/mol
Entropy at 298.15 K (vibrations below 60 cm^-1 counted as 60): 567.1 J/(mol K)
Rotational constants (GHz): 0.905, 0.146, 0.137

**CC(=O)Nc1cnc2ccc(/C=N/O)nc2n1, C10H9N5O2**

Harmonic vibrations (cm^-1): 27, 34, 62, 65, 93, 127, 151, 163, 201, 248, 304, 308, 356, 362, 405, 434, 453, 501, 512, 519, 580, 615, 617, 644, 660, 672, 722, 790, 793, 829, 838, 864, 956, 961, 966, 968, 1006, 1006, 1015, 1060, 1063, 1134, 1212, 1228, 1254, 1262, 1286, 1343, 1352, 1395, 1406, 1424, 1433, 1465, 1479, 1496, 1539, 1544, 1604, 1616, 1651, 1675, 1775, 3055, 3129, 3158, 3176, 3205, 3226, 3243, 3606, 3837
Zero-point energy: 503.4 kJ/mol
Entropy at 298.15 K (vibrations below 60 cm^-1 counted as 60): 514.7 J/(mol K)
Rotational constants (GHz): 1.578, 0.187, 0.167